## Length of the N:O bond by substituent, computed (gas phase)

{"substituent": "acetoxy", "molecule": "C#Cc1cc(OC(C)=O)no1", "length_of_the_n_o_bond_angstrom": 1.383}
{"substituent": "H", "molecule": "C#Cc1ccno1", "length_of_the_n_o_bond_angstrom": 1.386}
{"substituent": "aminomethyl", "molecule": "C#Cc1cc(CN)no1", "length_of_the_n_o_bond_angstrom": 1.388}
{"substituent": "bromo", "molecule": "C#Cc1cc(Br)no1", "length_of_the_n_o_bond_angstrom": 1.389}
{"substituent": "tert-butyl", "molecule": "C#Cc1cc(C(C)(C)C)no1", "length_of_the_n_o_bond_angstrom": 1.390}
{"substituent": "methoxy", "molecule": "C#Cc1cc(OC)no1", "length_of_the_n_o_bond_angstrom": 1.394}
{"substituent": "methylthio", "molecule": "C#Cc1cc(SC)no1", "length_of_the_n_o_bond_angstrom": 1.396}